Isomers (calculated, gas phase, 298.15 K)

**C12H24N2OS (±0.7 kcal/mol)**

isomer: relative enthalpy (kcal/mol)
CN(C)[C@]12CCC[C@H](S)[C@@]1(CCO)[C@H](N)C2: 13.8
NN[C@H]1CC[C@H]2CCC[C@H](CO)[C@H]2CSC1: 8.8
CS[C@H]1CC[C@@H]2CC[C@@H](OCNN)C[C@H]2C1: 0.0

**C8H7N3O (±0.5 kcal/mol)**

N#Cc1c(N)cccc1C(N)=O: 0.0
C=Cc1ccc(C#N)n1C(N)=O: 23.5
C#Cc1cc(N)cc(C(N)=O)n1: 31.9
COc1nnnc2ccccc12: 54.1
N#CCc1ncccc1C(N)=O: 8.4

**C20H39NS (±0.3 kcal/mol)**

CN(C)C(C)(C)[C@H]1SCC[C@]2(C)C[C@@H](C(C)(C)C)CCC[C@H]12: 1.0
CN(C)C(C)(C)[C@H]1SCC[C@]2(C)C[C@H](C(C)(C)C)CCC[C@@H]12: 5.6
CN(C)C(C)(C)[C@H]1SCC[C@]2(C)C[C@@H](C(C)(C)C)CCC[C@@H]12: 6.0
CN(C)C(C)(C)[C@H]1SCC[C@]2(C)C[C@H](C(C)(C)C)CCC[C@H]12: 0.0

**C9H16O2 (±0.5 kcal/mol)**

CO[C@H]1CCC[C@H](C2CC2)O1: 31.3
CC(=O)CCCCCC(C)=O: 0.0

**C9H16N4O2S (±0.3 kcal/mol)**

CO[C@H]1c2nc(NNCN)oc2SC[C@@H]1C: 0.0
CO[C@H]1c2nc(NNCN)oc2SC[C@H]1C: 0.3

**C10H12O3 (±0.2 kcal/mol)**

C=C/C=C(\C(C)=O)C(=O)CC(C)=O: 0.6
C=C/C=C(/C(C)=O)C(=O)CC(C)=O: 0.0

**C10H11NO2 (±0.2 kcal/mol)**

COC(=O)[C@@H]1C=C[C@H](CC#N)C=C1: 0.0
COC(=O)[C@@H]1C=C[C@@H](CC#N)C=C1: 0.1

**C15H18O3 (±0.3 kcal/mol)**

COc1ccc([C@H]2C=CCC[C@H]2OC(C)=O)cc1: 0.5
COc1ccc([C@H]2C=CCC[C@@H]2OC(C)=O)cc1: 0.0